Reaction thermochemistry, calculated (isolated molecules, 298.15 K, ±3 kJ/mol):

{"reaction": "CP(C)C(O)CO + chlorine, ClCl → CP(C)C(O)(Cl)CO + hydrogen chloride, Cl", "delta_h_kj_per_mol": -148.6, "gibbs_energy_of_reaction_kj_per_mol": -144.1}
{"reaction": "C=Cc1cc2cccc(F)c2[nH]1 + water, O → CC(O)c1cc2cccc(F)c2[nH]1", "delta_h_kj_per_mol": -37.8, "gibbs_energy_of_reaction_kj_per_mol": 9.6}
{"reaction": "C=C(C)NC(N)=S + chlorine, ClCl → C=C(CCl)NC(N)=S + hydrogen chloride, Cl", "delta_h_kj_per_mol": -109.1, "gibbs_energy_of_reaction_kj_per_mol": -107.2}
{"reaction": "C=CCC(O)(C[Si](C)(C)C)OC + hydrogen chloride, Cl → COC(O)(CC(C)Cl)C[Si](C)(C)C", "delta_h_kj_per_mol": -66.1, "gibbs_energy_of_reaction_kj_per_mol": -19.7}
{"reaction": "CC(C#N)C1CC1 + hydrogen, [H][H] → CCCC(C)C#N", "delta_h_kj_per_mol": -153.0, "gibbs_energy_of_reaction_kj_per_mol": -121.6}
{"reaction": "CSCOC(=O)c1cccc(CO)c1 + hydrogen peroxide, OO → CS(=O)COC(=O)c1cccc(CO)c1 + water, O", "delta_h_kj_per_mol": -206.1, "gibbs_energy_of_reaction_kj_per_mol": -198.7}
{"reaction": "CCCC(C)OS(=O)(=O)O + methane, C → ethane, CC + CCCCOS(=O)(=O)O", "delta_h_kj_per_mol": 29.3, "gibbs_energy_of_reaction_kj_per_mol": 24.6}
{"reaction": "CCCC(C)CSC + methane, C → propane, CCC + CSCC(C)C", "delta_h_kj_per_mol": 9.2, "gibbs_energy_of_reaction_kj_per_mol": 3.2}
{"reaction": "CS(=O)(=O)c1cnc(C(N)=O)nc1 + chlorine, ClCl → NC(=O)c1ncc(S(=O)(=O)CCl)cn1 + hydrogen chloride, Cl", "delta_h_kj_per_mol": -95.4, "gibbs_energy_of_reaction_kj_per_mol": -91.9}
{"reaction": "C=CCCC=NC + water, O → CN=CCCCCO", "delta_h_kj_per_mol": -34.3, "gibbs_energy_of_reaction_kj_per_mol": 12.1}
{"reaction": "CSCC=CCNC(C)=O + bromine, BrBr → CSCC(Br)C(Br)CNC(C)=O", "delta_h_kj_per_mol": -120.0, "gibbs_energy_of_reaction_kj_per_mol": -70.6}
{"reaction": "O=CC(=O)CCC(=O)Cc1ccccc1 + hydroxylamine, NO → O=CC(=O)CCC(Cc1ccccc1)=NO + water, O", "delta_h_kj_per_mol": -43.4, "gibbs_energy_of_reaction_kj_per_mol": -37.0}